Tautomeric equilibria (computed, isolated molecules, 298.15 K, ±0.4 to 0.9 kcal/mol):

| tautomer A | tautomer B | ΔH (A to B) (kcal/mol) | ΔG (A to B) (kcal/mol) |
| --- | --- | --- | --- |
| Cc1nn([Si](C)(C)CNN)nc1NC(=O)Nc1cncnc1 | Cc1nn([Si](C)(C)CNN)nc1N=C(O)Nc1cncnc1 | 10.2 | 10.1 |
| Cc1nn([Si](C)(C)CNN)nc1NC(=O)Nc1cncnc1 | Cc1nn([Si](C)(C)CNN)[nH]c1=NC(O)=Nc1cncnc1 | 30.3 | 29.6 |
| Cc1nn([Si](C)(C)CNN)nc1NC(=O)Nc1cncnc1 | Cc1nn([Si](C)(C)CNN)[nH]c1=NC(=O)Nc1cncnc1 | 11.1 | 11.9 |
| Cc1nn([Si](C)(C)CNN)nc1NC(=O)Nc1cncnc1 | Cc1nn([Si](C)(C)CNN)nc1NC(O)=Nc1cncnc1 | 16.2 | 15.7 |
| NC(=O)c1nc(O)c[nH]1 | N=C(O)c1nc(O)c[nH]1 | 14.3 | 14.7 |
| NC(=O)c1nc(O)c[nH]1 | NC(O)=C1N=CC(O)=N1 | 16.7 | 16.8 |
| NC(=O)c1nc(O)c[nH]1 | N=C(O)C1=NCC(=O)N1 | 9.2 | 9.7 |
| NC(=O)c1nc(O)c[nH]1 | NC(=O)C1=NCC(O)=N1 | 13.5 | 13.4 |